# Bond dissociation enthalpy by substituent (computed, gas phase, 298.15 K, ±0.03 eV)

substituent	molecule	product	bond dissociation enthalpy (eV)
methoxycarbonyl	COC(=O)COc1cccc(C(C)=O)c1	COC(=O)[CH]Oc1cccc(C(C)=O)c1 + [H]	3.920
trifluoromethyl	CC(=O)c1cccc(OCC(F)(F)F)c1	CC(=O)c1cccc(O[CH]C(F)(F)F)c1 + [H]	4.246
fluoro	CC(=O)c1cccc(OCF)c1	CC(=O)c1cccc(O[CH]F)c1 + [H]	4.350
acetoxy	CC(=O)OCOc1cccc(C(C)=O)c1	CC(=O)O[CH]Oc1cccc(C(C)=O)c1 + [H]	4.316
isopropyl	CC(=O)c1cccc(OCC(C)C)c1	CC(=O)c1cccc(O[CH]C(C)C)c1 + [H]	4.213